Conformers, computed (gas phase, atoms numbered as in the SMILES, hydrogens last, from a machine-learned potential, ±0.1 kcal/mol):

COC(Cc1ccc(Cl)cc1)(OC)N(C)C

conformer: shape, ΔE (kcal/mol)
1: C1-O2-C3-C4 62°; O2-C3-C4-C5 66°; C3-C4-C5-C6 118°; O2-C3-O12-C13 -61°; O2-C3-N14-C15 -45°, 0.00
2: C1-O2-C3-C4 56°; O2-C3-C4-C5 173°; C3-C4-C5-C6 -114°; O2-C3-O12-C13 -56°; O2-C3-N14-C15 -59°, 0.57
3: C1-O2-C3-C4 131°; O2-C3-C4-C5 -70°; C3-C4-C5-C6 74°; O2-C3-O12-C13 -175°; O2-C3-N14-C15 57°, 2.10
4: C1-O2-C3-C4 -179°; O2-C3-C4-C5 -170°; C3-C4-C5-C6 138°; O2-C3-O12-C13 -57°; O2-C3-N14-C15 53°, 2.28

COC(Cc1ccc(Cl)cc1)(OC)SC

1: C1-O2-C3-C4 -54°; O2-C3-C4-C5 -168°; C3-C4-C5-C6 101°; O2-C3-O12-C13 50°; O2-C3-S14-C15 -158°, 0.00
2: C1-O2-C3-C4 -176°; O2-C3-C4-C5 -171°; C3-C4-C5-C6 136°; O2-C3-O12-C13 -62°; O2-C3-S14-C15 62°, 0.59
3: C1-O2-C3-C4 180°; O2-C3-C4-C5 -175°; C3-C4-C5-C6 -80°; O2-C3-O12-C13 -52°; O2-C3-S14-C15 -154°, 0.91
4: C1-O2-C3-C4 175°; O2-C3-C4-C5 -71°; C3-C4-C5-C6 76°; O2-C3-O12-C13 -58°; O2-C3-S14-C15 -97°, 1.02
5: C1-O2-C3-C4 56°; O2-C3-C4-C5 170°; C3-C4-C5-C6 72°; O2-C3-O12-C13 -57°; O2-C3-S14-C15 -53°, 1.70

COC(Cc1ccc(F)cc1)(OC)C1CCC1

1: C1-O2-C3-C4 -176°; O2-C3-C4-C5 73°; C3-C4-C5-C6 113°; O2-C3-O12-C13 59°; O2-C3-C14-C15 -174°, 0.00
2: C1-O2-C3-C4 -179°; O2-C3-C4-C5 -177°; C3-C4-C5-C6 118°; O2-C3-O12-C13 -52°; O2-C3-C14-C15 -177°, 1.96
3: C1-O2-C3-C4 -174°; O2-C3-C4-C5 -75°; C3-C4-C5-C6 -107°; O2-C3-O12-C13 -61°; O2-C3-C14-C15 -78°, 2.29
4: C1-O2-C3-C4 -175°; O2-C3-C4-C5 -55°; C3-C4-C5-C6 -114°; O2-C3-O12-C13 52°; O2-C3-C14-C15 -174°, 2.51
5: C1-O2-C3-C4 -179°; O2-C3-C4-C5 179°; C3-C4-C5-C6 -128°; O2-C3-O12-C13 54°; O2-C3-C14-C15 -172°, 3.17

COC(Cc1ccc(F)cc1)(OC)N(C)C

1: C1-O2-C3-C4 179°; O2-C3-C4-C5 -174°; C3-C4-C5-C6 -63°; O2-C3-O12-C13 -53°; O2-C3-N14-C15 -164°, 0.00
2: C1-O2-C3-C4 -173°; O2-C3-C4-C5 -68°; C3-C4-C5-C6 69°; O2-C3-O12-C13 -61°; O2-C3-N14-C15 -179°, 0.63
3: C1-O2-C3-C4 75°; O2-C3-C4-C5 -59°; C3-C4-C5-C6 -72°; O2-C3-O12-C13 -60°; O2-C3-N14-C15 180°, 1.04
4: C1-O2-C3-C4 -177°; O2-C3-C4-C5 169°; C3-C4-C5-C6 63°; O2-C3-O12-C13 -58°; O2-C3-N14-C15 42°, 2.03

COC(Cc1ccc(F)cc1)(OC)[S@@](C)=O

1: C1-O2-C3-C4 -177°; O2-C3-C4-C5 -179°; C3-C4-C5-C6 74°; O2-C3-O12-C13 50°; O2-C3-S14-C15 162°, 0.00
2: C1-O2-C3-C4 -68°; O2-C3-C4-C5 82°; C3-C4-C5-C6 71°; O2-C3-O12-C13 55°; O2-C3-S14-C15 63°, 0.45
3: C1-O2-C3-C4 -56°; O2-C3-C4-C5 -170°; C3-C4-C5-C6 -106°; O2-C3-O12-C13 -44°; O2-C3-S14-C15 152°, 1.08
4: C1-O2-C3-C4 -178°; O2-C3-C4-C5 59°; C3-C4-C5-C6 102°; O2-C3-O12-C13 66°; O2-C3-S14-C15 94°, 1.48
5: C1-O2-C3-C4 -53°; O2-C3-C4-C5 -172°; C3-C4-C5-C6 75°; O2-C3-O12-C13 47°; O2-C3-S14-C15 151°, 1.70

COC(Cc1ccc(N)cc1)(OC)S(C)(=O)=O

1: C1-O2-C3-C4 163°; O2-C3-C4-C5 57°; C3-C4-C5-C6 -73°; C7-C8-N9-H25 -156°; O2-C3-O12-C13 -177°, 0.00
2: C1-O2-C3-C4 -65°; O2-C3-C4-C5 -176°; C3-C4-C5-C6 73°; C7-C8-N9-H25 -27°; O2-C3-O12-C13 -40°, 0.13
3: C1-O2-C3-C4 173°; O2-C3-C4-C5 175°; C3-C4-C5-C6 70°; C7-C8-N9-H25 -27°; O2-C3-O12-C13 54°, 0.47
4: C1-O2-C3-C4 65°; O2-C3-C4-C5 53°; C3-C4-C5-C6 76°; C7-C8-N9-H25 -27°; O2-C3-O12-C13 35°, 1.53
5: C1-O2-C3-C4 -180°; O2-C3-C4-C5 60°; C3-C4-C5-C6 -77°; C7-C8-N9-H25 156°; O2-C3-O12-C13 65°, 2.18